Bond lengths and angles, calculated (gas phase, atoms numbered as in the SMILES, hydrogens last)

**CC(C)[C@H]1C[C@H](N)CO1**

| bond | length (Å) |
| --- | --- |
| C1-C2 | 1.524 |
| C2-C3 | 1.523 |
| C2-C4 | 1.517 |
| C4-C5 | 1.522 |
| C5-C6 | 1.524 |
| C6-N7 | 1.463 |
| C6-C8 | 1.527 |
| C8-O9 | 1.424 |
| O9-C4 | 1.430 |

| angle | value (degrees) |
| --- | --- |
| C1-C2-C3 | 110.7 |
| C1-C2-C4 | 110.5 |
| C3-C2-C4 | 110.5 |
| C2-C4-C5 | 115.8 |
| C2-C4-O9 | 109.0 |
| C5-C4-O9 | 104.2 |
| C4-C5-C6 | 102.2 |
| C5-C6-N7 | 109.1 |
| C5-C6-C8 | 101.6 |
| N7-C6-C8 | 109.7 |
| C6-C8-O9 | 107.5 |
| C8-O9-C4 | 109.8 |

**CC(C)[C@H]1C[C@@H](N)CO1**

| bond | length (Å) |
| --- | --- |
| C1-C2 | 1.523 |
| C2-C3 | 1.524 |
| C2-C4 | 1.522 |
| C4-C5 | 1.545 |
| C5-C6 | 1.536 |
| C6-N7 | 1.460 |
| C6-C8 | 1.527 |
| C8-O9 | 1.417 |
| O9-C4 | 1.429 |

| angle | value (degrees) |
| --- | --- |
| C1-C2-C3 | 111.4 |
| C1-C2-C4 | 112.8 |
| C3-C2-C4 | 110.0 |
| C2-C4-C5 | 116.8 |
| C2-C4-O9 | 109.0 |
| C5-C4-O9 | 105.6 |
| C4-C5-C6 | 104.4 |
| C5-C6-N7 | 109.8 |
| C5-C6-C8 | 100.9 |
| N7-C6-C8 | 114.1 |
| C6-C8-O9 | 103.9 |
| C8-O9-C4 | 105.7 |

**CS/C(C)=C\CC(=O)O**

| bond | length (Å) |
| --- | --- |
| C1-S2 | 1.804 |
| S2-C3 | 1.768 |
| C3-C4 | 1.500 |
| C3=C5 | 1.339 |
| C5-C6 | 1.492 |
| C6-C7 | 1.506 |
| C7=O8 | 1.202 |
| C7-O9 | 1.350 |

| angle | value (degrees) |
| --- | --- |
| C1-S2-C3 | 101.7 |
| S2-C3-C4 | 117.5 |
| S2-C3-C5 | 120.6 |
| C4-C3-C5 | 121.7 |
| C3-C5-C6 | 126.2 |
| C5-C6-C7 | 112.7 |
| C6-C7-O8 | 126.3 |
| C6-C7-O9 | 111.1 |
| O8-C7-O9 | 122.6 |

**CC(=O)c1[nH]ccc1C**

| bond | length (Å) |
| --- | --- |
| C1-C2 | 1.504 |
| C2=O3 | 1.223 |
| C2-C4 | 1.458 |
| C4:N5 | 1.372 |
| N5:C6 | 1.352 |
| C6:C7 | 1.381 |
| C7:C8 | 1.414 |
| C8-C9 | 1.496 |
| C8:C4 | 1.393 |

| angle | value (degrees) |
| --- | --- |
| C1-C2-O3 | 121.5 |
| C1-C2-C4 | 118.8 |
| O3-C2-C4 | 119.7 |
| C2-C4-N5 | 117.5 |
| C2-C4-C8 | 134.9 |
| N5-C4-C8 | 107.7 |
| C4-N5-C6 | 110.1 |
| N5-C6-C7 | 107.8 |
| C6-C7-C8 | 107.9 |
| C7-C8-C9 | 124.9 |
| C7-C8-C4 | 106.4 |
| C9-C8-C4 | 128.7 |

**Cc1nc(C(=O)[C@H]2CN[C@H]3NCCC[C@H]32)oc1C(C)(C)C**

| bond | length (Å) |
| --- | --- |
| C1-C2 | 1.494 |
| C2:N3 | 1.389 |
| N3:C4 | 1.297 |
| C4-C5 | 1.485 |
| C5=O6 | 1.211 |
| C5-C7 | 1.511 |
| C7-C8 | 1.544 |
| C8-N9 | 1.472 |
| N9-C10 | 1.453 |
| C10-N11 | 1.447 |
| N11-C12 | 1.454 |
| C12-C13 | 1.519 |
| C13-C14 | 1.526 |
| C14-C15 | 1.530 |
| C4:O16 | 1.345 |
| O16:C17 | 1.369 |
| C17-C18 | 1.498 |
| C18-C19 | 1.533 |
| C18-C20 | 1.532 |
| C18-C21 | 1.525 |
| C17:C2 | 1.366 |
| C15-C7 | 1.565 |
| C15-C10 | 1.536 |

| angle | value (degrees) |
| --- | --- |
| C1-C2-N3 | 119.7 |
| C1-C2-C17 | 132.0 |
| N3-C2-C17 | 108.4 |
| C2-N3-C4 | 105.0 |
| N3-C4-C5 | 127.7 |
| N3-C4-O16 | 113.9 |
| C5-C4-O16 | 118.4 |
| C4-C5-O6 | 119.6 |
| C4-C5-C7 | 115.2 |
| O6-C5-C7 | 125.2 |
| C5-C7-C8 | 112.4 |
| C5-C7-C15 | 115.2 |
| C8-C7-C15 | 104.4 |
| C7-C8-N9 | 107.6 |